**Geometry of C[Si](C)(C)C/C(O)=C/Br, C6H13BrOSi, computed (isolated molecules, Å, at the energy minimum)**

Rotational constants (GHz): 2.199, 0.366, 0.356

22
C[Si](C)(C)C/C(O)=C/Br
C 1.857 0.500 -0.223
Si 0.504 -0.731 0.145
C 0.245 -0.886 1.984
C 0.927 -2.399 -0.580
C -1.081 -0.141 -0.711
C -1.469 1.250 -0.355
O -1.902 1.366 0.924
C -1.360 2.285 -1.195
Br -1.796 4.034 -0.633
H 2.057 0.560 -1.294
H 2.786 0.215 0.274
H 1.584 1.498 0.121
H -0.563 -1.583 2.209
H -0.016 0.076 2.425
H 1.151 -1.254 2.468
H 1.095 -2.335 -1.656
H 1.833 -2.802 -0.125
H 0.124 -3.117 -0.409
H -0.928 -0.209 -1.789
H -1.900 -0.817 -0.450
H -2.126 2.292 1.085
H -1.024 2.199 -2.213